# Effects of one substituent, computed (gas phase)

## Length of the C:N bond

substituent: molecule, length of the C:N bond (Å)
nitro: O=[N+]([O-])c1cc(Br)on1, 1.305
methylsulfonyl: CS(=O)(=O)c1cc(Br)on1, 1.307
hydroxy: Oc1cc(Br)on1, 1.307
chloro: Clc1cc(Br)on1, 1.307
H: Brc1ccno1, 1.308
acetoxy: CC(=O)Oc1cc(Br)on1, 1.309
aminomethyl: NCc1cc(Br)on1, 1.309
amino: Nc1cc(Br)on1, 1.311

## Length of the C=O bond

substituent: molecule, length of the C=O bond (Å)
mercapto: O=C(S)Cc1cccs1, 1.202
methoxy: COC(=O)Cc1cccs1, 1.203
2-oxopropyl: CC(=O)CC(=O)Cc1cccs1, 1.208
dimethylphosphino: CP(C)C(=O)Cc1cccs1, 1.211
hydroxymethyl: O=C(CO)Cc1cccs1, 1.212
2-hydroxyethyl: O=C(CCO)Cc1cccs1, 1.214
phenyl: O=C(Cc1cccs1)c1ccccc1, 1.214
4-aminophenyl: Nc1ccc(C(=O)Cc2cccs2)cc1, 1.217

substituent: molecule, length of the C=O bond (Å)
bromo: O=C(NCBr)OCF, 1.200
cyano: N#CCNC(=O)OCF, 1.202
mercapto: O=C(NCS)OCF, 1.205
H: CNC(=O)OCF, 1.205
methyl: CCNC(=O)OCF, 1.206
cyclopropyl: O=C(NCC1CC1)OCF, 1.206
ethyl: CCCNC(=O)OCF, 1.206
acetyl: CC(=O)CNC(=O)OCF, 1.207